Bond dissociation enthalpies, calculated (gas phase, 298.15 K, some bonds left out, machine-learned potential, ±1.9 kJ/mol):

**N#CC1SC1C=NO**

bond,radicals formed,bond dissociation enthalpy (kJ/mol)
N-O,[N]=CC1SC1C#N + [OH],265
O-H,N#CC1SC1C=N[O] + [H],356
C-H,N#CC1S[C]1C=NO + [H],385
C-H,N#C[C]1SC1C=NO + [H],398
C-C,N#CC1[CH]S1 + [CH]=NO,413
C-H,N#CC1SC1[C]=NO + [H],447
C-C,[C]#N + ON=CC1[CH]S1,490

**COC=CCOO**

bond,radicals formed,bond dissociation enthalpy (kJ/mol)
O-O,COC=CC[O] + [OH],190
C-O,[CH2]C=COC + [O]O,234
C-O,[CH3] + [O]C=CCOO,259
O-H,COC=CCO[O] + [H],359
C-H,[CH2]OC=CCOO + [H],414
C-O,C[O] + [CH]=CCOO,427
C-H,CO[C]=CCOO + [H],459
C-H,COC=[C]COO + [H],465

**O=CCCCCCBr**

bond,radicals formed,bond dissociation enthalpy (kJ/mol)
C-Br,[CH2]CCCCC=O + [Br],299
C-C,[CH2]C=O + [CH2]CCCBr,345
C-C,[CH]=O + [CH2]CCCCBr,351
C-C,[CH2]CCC=O + [CH2]CBr,365
C-H,O=[C]CCCCCBr + [H],373
C-C,[CH2]CC=O + [CH2]CCBr,373
C-C,[CH2]CCCC=O + [CH2]Br,377
C-H,O=C[CH]CCCCBr + [H],379
C-H,O=CCCC[CH]CBr + [H],402
C-H,O=CCCCC[CH]Br + [H],413
C-H,O=CCC[CH]CCBr + [H],415
C-H,O=CC[CH]CCCBr + [H],417

**C[Si](C)(C)C1CS1**

bond,radicals formed,bond dissociation enthalpy (kJ/mol)
C-Si,[CH3] + C[Si](C)C1CS1,385
C-Si,C[Si](C)C + [CH]1CS1,393
C-H,C[Si](C)(C)[C]1CS1 + [H],397
C-H,[CH2][Si](C)(C)C1CS1 + [H],423
C-H,C[Si](C)(C)C1[CH]S1 + [H],424

**C#CC(C)(C)C[N+](=O)[O-]**

bond,radicals formed,bond dissociation enthalpy (kJ/mol)
C-N,C#CC([CH2])(C)C + O=[N+][O-],258
C-C,C#C[C](C)C + [CH2][N+](=O)[O-],318
C-C,C#C[C](C)C[N+](=O)[O-] + [CH3],323
C-H,C#CC(C)(C)[CH][N+](=O)[O-] + [H],414
C-H,C#CC([CH2])(C)C[N+](=O)[O-] + [H],433
C-C,[C]#C + C[C](C)C[N+](=O)[O-],499
C-H,[C]#CC(C)(C)C[N+](=O)[O-] + [H],559

**NC1CCNCS1**

bond,radicals formed,bond dissociation enthalpy (kJ/mol)
C-N,[NH2] + [CH]1CCNCS1,344
C-H,N[C]1CCNCS1 + [H],376
C-H,NC1CCN[CH]S1 + [H],388
C-H,NC1C[CH]NCS1 + [H],396
N-H,NC1CC[N]CS1 + [H],403
C-H,NC1[CH]CNCS1 + [H],416
N-H,[NH]C1CCNCS1 + [H],419